Geometry, calculated (isolated molecules, Å, at the energy minimum)

32
C12H15ClF3P
H -0.2138 -0.6415 -1.1150
H 2.9596 -2.1944 -2.6332
F -4.7954 1.9119 1.1132
H -1.1386 3.2187 0.9406
H 3.7052 -1.9077 -1.0468
F -3.5403 3.6304 0.7714
H 4.2188 -0.9584 -2.4348
C 0.9386 -0.9136 1.4075
C 0.8465 -1.9195 0.2647
P 2.1011 -0.1503 -1.5698
C -1.2440 2.1724 1.1861
C -0.1322 1.3357 1.1842
C 3.3581 -1.4306 -1.9626
C -1.5219 -0.5244 1.8128
H 2.3652 0.7724 -3.7963
C -2.6329 0.3035 1.8189
Cl 1.1553 -1.8184 2.9488
H 1.8337 -0.3053 1.3045
H -1.6275 -1.5692 2.0712
F -3.9548 2.9790 2.7794
H 1.7384 -2.5472 0.2874
C -3.6951 2.5456 1.5371
H -3.6072 -0.0931 2.0651
C 0.6926 -1.2519 -1.1022
H 1.2730 -0.6261 -3.8337
C -2.4917 1.6523 1.4994
C 1.5568 0.2652 -3.2713
C -0.2628 -0.0147 1.4925
H 0.5743 -2.0227 -1.8691
H -0.0062 -2.5750 0.4512
H 0.8406 1.7325 0.9268
H 0.7062 0.9443 -3.2280
SMILES: CP(C)CC[C@H](Cl)c1ccc(C(F)(F)F)cc1

31
C11H17ClNP
C -0.7029 -1.6321 0.4604
Cl -1.6118 -2.9209 1.3448
H -0.0066 -1.5445 -4.5752
C 1.1792 1.1769 3.1340
C -0.9987 0.1388 -1.3367
C -0.0550 -0.6839 1.4235
H -1.4431 -0.6147 -4.1005
H 1.2419 1.7814 -2.5865
C -0.1992 0.9505 3.2007
C 1.3159 -0.4559 1.3594
H 0.0681 -2.1632 -0.0922
N 1.7790 2.1417 3.9460
H 1.4140 0.9204 -4.1153
H 1.9115 -0.9969 0.6353
H -2.1094 -1.7142 -1.1490
H -2.4872 -0.5202 0.0771
H -1.7502 0.6412 -1.9528
H -0.5635 0.8907 -0.6739
H -1.8685 -0.1407 2.4369
H -0.1633 1.5926 -3.6553
H 1.2837 2.3247 4.8027
H 2.9972 0.6320 2.1311
H -1.0989 -2.1910 -3.3582
H 2.7577 1.9837 4.1192
C 1.9301 0.4645 2.2002
H -0.7945 1.4971 3.9208
C -0.6512 -1.2740 -3.7396
C 0.7400 1.1080 -3.2803
C -0.8034 0.0337 2.3565
P 0.3586 -0.4730 -2.4302
C -1.6697 -0.9525 -0.5029
SMILES: CP(C)CC[C@H](Cl)c1ccc(N)cc1

24
C6H13ClO3S
C 0.4148 -0.9901 0.9215
H 2.5730 -3.7172 2.3147
C 0.2927 -0.2601 -0.4035
H 0.7130 -0.3213 1.7274
O 1.3641 -3.1670 -0.2291
C -1.5518 2.9316 -1.5868
H -1.5510 3.4325 -2.5582
C -0.7002 1.6839 -1.6514
H -1.6031 0.6780 0.0148
H 0.2982 1.9658 -1.9952
S 1.7200 -2.2268 0.7885
H -1.1405 3.6244 -0.8452
H 1.3003 0.0370 -0.7044
H -3.4184 3.3290 -1.1818
O 2.9371 -1.4737 0.6851
H -0.0805 -0.9620 -1.1503
H 1.8402 -2.3161 3.1395
H 0.7929 -3.6107 2.4623
H -1.1213 1.0107 -2.4010
C 1.7144 -3.0502 2.3486
H -0.2051 1.6524 0.4396
C -0.6050 0.9656 -0.3128
Cl -1.1119 -1.7595 1.4034
O -2.8717 2.5439 -1.2257
SMILES: CS(=O)(=O)[C@H](Cl)CCCCO

21
C5H11ClO3S
O 1.1012 0.5029 1.4254
C 0.2659 2.8948 0.9126
H 0.6630 3.1718 1.8869
H -0.0759 -1.6870 1.0401
H -0.6314 3.4567 0.6822
H -2.1065 -0.6677 -0.0177
C -0.3264 -1.8867 -0.0020
H 1.0269 3.0186 0.1467
H 0.3892 0.6531 -1.1752
H -1.4349 -0.9796 -1.6123
H -0.9477 -2.7849 -0.0035
C 0.9393 -2.1978 -0.7832
H 1.9425 -0.7555 0.0521
C -1.1746 -0.7520 -0.5771
Cl -1.6679 1.7943 -1.3308
H 0.6927 -2.4318 -1.8195
H 1.4185 -3.0806 -0.3504
C -0.5333 0.6314 -0.6025
S -0.1194 1.1814 1.0683
O -1.2753 1.0329 1.8979
O 1.8539 -1.1145 -0.8381
SMILES: CS(=O)(=O)[C@H](Cl)CCCO

20
C4H11ClO2SSi
H -3.7025 -0.6382 -2.1084
Cl 0.5752 -0.7635 -2.0520
H 1.7787 1.0672 3.3368
H -2.5735 0.6814 -2.5125
C -0.2857 0.0741 -0.7448
H -2.1511 -1.0197 -2.9135
H -0.2469 0.3464 1.3510
H 1.6834 1.6453 0.3865
H 2.7923 -0.9946 2.6436
S -1.9685 -0.5598 -0.6046
H 3.9361 1.0905 2.2719
Si 2.6167 0.4306 2.3007
O -2.6350 0.3498 0.2822
C -2.6563 -0.3606 -2.2161
O -1.9083 -1.9554 -0.2982
H -0.3742 1.1218 -1.0279
H 2.4332 0.1468 -0.1302
H 0.4923 -1.1564 0.8095
C 0.4119 -0.0895 0.5965
C 1.7819 0.5836 0.6296
SMILES: CS(=O)(=O)[C@H](Cl)CC[SiH3]

29
C10H14ClNO2S
H -0.2356 2.9227 -1.1688
H -0.7469 -5.0495 0.0530
H -2.1057 -4.5655 0.8744
O 0.0939 2.5363 2.2826
H -2.6649 -0.0451 -0.0554
H -1.1564 2.0255 0.0396
H -2.8485 -2.2762 0.9465
S 1.1693 2.7604 1.3596
H 3.4926 2.3505 1.4250
C 2.6706 2.2369 2.1233
H 0.8586 -1.2656 -2.1447
C -0.3667 1.9428 -0.7097
H -1.6968 1.2136 -2.2103
H -0.0085 0.8902 -2.5556
N -1.1789 -4.3080 0.5786
H 2.5609 1.2079 2.4545
H 0.6756 -3.5066 -1.1477
C -2.0360 -2.0588 0.2653
C 0.0400 -1.4822 -1.4699
C -0.0606 -2.7498 -0.9086
H 2.7949 2.8980 2.9781
Cl 2.3191 1.5374 -1.0469
C 0.9051 1.5738 0.0307
C -1.1034 -3.0545 -0.0347
C -0.7539 0.8986 -1.7606
H 0.8261 0.5928 0.4974
C -0.8893 -0.4847 -1.1828
O 1.3717 4.0571 0.7895
C -1.9264 -0.7981 -0.3023
SMILES: CS(=O)(=O)[C@H](Cl)CCc1ccc(N)cc1